**Computed isomers (isolated molecules, 298.15 K)**

C7H15N3O (±0.5 kcal/mol)

isomer	enthalpy above the lowest of these (kcal/mol)
NC(N)(C=O)[C@@H]1CCCCN1	0.0
CN[C@@H]1CCN[C@H](/C=N/O)C1	41.3
CN(C)[C@@H]1NCC[C@H]1/C=N/O	49.1

C3H3BrN2O3 (±0.4 kcal/mol)

isomer	enthalpy above the lowest of these (kcal/mol)
O=C1N[C@@H](Br)[C@@H]1[N+](=O)[O-]	0.0
N#C[C@@](O)(Br)C[N+](=O)[O-]	3.2
O=C(CBr)/N=C\[N+](=O)[O-]	6.3

C10H9N3O2 (±0.2 kcal/mol)

isomer	enthalpy above the lowest of these (kcal/mol)
C#C[C@@H]1c2nncnc2CO[C@@H]1C(C)=O	0.0
C#C[C@@H]1c2nncnc2CO[C@H]1C(C)=O	1.7

C12H18N2O7S2 (±0.3 kcal/mol)

isomer	enthalpy above the lowest of these (kcal/mol)
CC(=O)N[C@@]12CC[C@@H](S(C)(=O)=O)S[C@@]1(C(=O)O)[C@@H](C(=O)O)CN2	0.0
CC(=O)N[C@@]12CC[C@@H](S(C)(=O)=O)S[C@]1(C(=O)O)[C@H](C(=O)O)CN2	0.3
CC(=O)N[C@@]12CC[C@@H](S(C)(=O)=O)S[C@@]1(C(=O)O)[C@H](C(=O)O)CN2	0.3
CC(=O)N[C@@]12CC[C@@H](S(C)(=O)=O)S[C@]1(C(=O)O)[C@@H](C(=O)O)CN2	4.4

C10H12O2 (±0.2 kcal/mol)

isomer	enthalpy above the lowest of these (kcal/mol)
C#C[C@@H](C=C)O/C=C\CC(C)=O	0.0
C#C[C@@H](C=C)O/C=C/CC(C)=O	0.5

C6H12O4Si (±0.5 kcal/mol)

isomer	enthalpy above the lowest of these (kcal/mol)
C[Si](C)(C)OC(=O)CC(=O)O	0.0
C[Si](C)(C)C(C(=O)O)C(=O)O	19.2
CC(=O)C[SiH2]OCCC(=O)O	37.5
COC(=O)[C@@H](C[SiH3])OC(C)=O	70.5
COC(=O)[C@@H](O)CC(=O)C[SiH3]	78.8
COCCC(=O)OC(=O)C[SiH3]	83.4